# Calculated geometry (gas phase, Å, at the energy minimum)

## C=C[C@@H]1C(=O)N[C@H]1CC(C)=O, C8H11NO2

Rotational constants (GHz): 1.937, 0.613, 0.508

22
C=C[C@@H]1C(=O)N[C@H]1CC(C)=O
H -0.07 -1.85 -0.64
C 0.54 1.42 3.33
H -0.22 -0.67 1.56
O -2.71 -1.13 -1.90
C -0.26 -0.94 -1.21
H 1.82 -1.84 -3.83
H 0.19 2.30 3.86
C 0.50 -0.92 -2.48
C 1.30 -1.90 -2.89
H 0.25 0.52 3.86
C -1.78 -0.64 -1.32
H 1.44 -2.79 -2.29
H -2.30 1.17 -0.22
C -0.22 0.35 -0.33
H 0.36 -0.04 -3.11
H 0.30 1.17 -0.82
O -0.69 2.33 1.50
H 1.34 -0.01 1.11
C 0.27 0.19 1.09
H 1.63 1.43 3.28
C -0.03 1.41 1.94
N -1.67 0.43 -0.48

## C=C(C)/C=C\C(C)=O, C7H10O

Rotational constants (GHz): 4.349, 1.220, 1.046

18
C=C(C)/C=C\C(C)=O
C 0.99 0.89 -1.03
C -0.34 0.27 -1.24
H 2.25 -0.49 -2.07
C -2.20 -0.77 1.78
H -2.16 -0.55 -0.73
H -0.65 0.21 -2.28
C 0.23 -0.33 1.82
C -1.09 -0.42 1.11
C 2.02 0.57 -2.08
O 1.23 1.63 -0.10
H -3.15 -0.87 1.27
H 0.57 0.70 1.89
H 1.64 0.81 -3.07
C -1.21 -0.21 -0.33
H 0.14 -0.74 2.82
H 2.93 1.14 -1.89
H 1.00 -0.88 1.29
H -2.18 -0.96 2.84

## O=C1CC[C@@H](CO)C[C@@H]1F, C7H11FO2

Rotational constants (GHz): 2.161, 0.925, 0.821

21
O=C1CC[C@@H](CO)C[C@@H]1F
H -2.07 0.39 0.70
C -0.74 -1.99 0.40
H -0.56 0.48 1.60
C -0.99 0.50 0.60
H 1.59 -0.54 0.55
H -0.34 -2.80 -0.22
H 0.99 0.91 -2.07
C -0.41 -0.65 -0.23
C -0.68 1.84 -0.04
H -1.05 2.68 0.54
F -1.28 1.89 -1.30
H -0.36 -2.87 2.10
C 1.09 -0.48 -0.42
O 1.45 2.84 0.32
H 1.49 -1.28 -1.04
H -1.82 -2.11 0.47
C 1.43 0.87 -1.07
C 0.82 1.97 -0.24
H -0.89 -0.64 -1.21
H 2.50 1.04 -1.14
O -0.16 -2.03 1.70